Computed enthalpies of isomers (isolated molecules, 298.15 K, ±0.3 kcal/mol)

**C9H14**

isomer	ΔH relative to the lowest isomer listed (kcal/mol)
CC(C)(C)C1C=CC=C1	0.0
CC(C)C1C=CCC=C1	0.3
CC[C@@H]1[C@@H]2[C@H](C3CC3)[C@H]12	57.1

**C8H8FNO**

isomer	ΔH relative to the lowest isomer listed (kcal/mol)
F[C@@H]1C[N@@]1Oc1ccccc1	0.0
F[C@@H]1C[N@]1Oc1ccccc1	4.0